Electron affinities of radicals, computed (gas phase, 298.15 K, from a machine-learned potential, ±0.6 kcal/mol):

| radical | anion | electron affinity (kcal/mol) |
| --- | --- | --- |
| CNC1CCCCC1(C=O)C[N]c1cccs1 | CNC1CCCCC1(C=O)C[N-]c1cccs1 | 44.9 |